Calculated positions (Å), relaxed molecules. Atoms in no particular order

atom x y z
H1 2.412 -0.336 0.361
C2 -0.382 -0.852 -0.144
C3 -1.450 -1.125 -0.944
H4 -1.881 -2.099 -1.098
H5 -2.013 3.245 -2.252
C6 0.549 -1.026 2.470
H7 -0.451 -1.111 2.890
Si8 -0.916 2.901 -1.330
C9 2.298 -1.418 0.326
H10 0.796 0.027 2.339
O11 -0.109 0.490 -0.193
H12 -1.071 3.642 -0.064
H13 2.470 -1.765 -0.692
H14 1.252 -1.477 3.170
H15 3.043 -1.880 0.974
C16 -1.861 0.114 -1.519
H17 0.380 3.259 -1.933
H18 -2.675 0.281 -2.204
C19 -1.020 1.074 -1.037
P20 0.627 -1.947 0.880

SMILES: CP(C)c1ccc([SiH3])o1

---

atom x y z
H1 0.979 2.463 1.085
H2 1.012 -1.830 1.426
H3 0.310 1.365 3.265
H4 1.865 0.531 3.286
H5 -1.180 -0.553 1.542
C6 -1.700 -1.146 -2.314
H7 1.504 -1.059 -0.087
H8 -1.472 -2.198 -2.509
N9 -0.840 0.117 -0.431
O10 -1.175 1.109 -3.068
H11 -1.169 1.203 1.293
C12 0.833 0.464 2.939
H13 -1.033 -0.514 -4.254
H14 -0.976 1.313 -2.146
C15 1.501 -0.952 0.997
C16 1.466 1.536 0.777
H17 -2.760 -1.011 -2.550
C18 0.789 0.329 1.420
H19 -1.959 -1.589 -0.151
H20 2.512 1.588 1.083
H21 0.368 -0.395 3.425
H22 1.427 1.476 -0.309
H23 2.536 -0.941 1.341
C24 -0.855 -0.257 -3.211
H25 0.205 -0.432 -2.997
C26 -1.500 -0.882 -0.854
C27 -0.686 0.267 1.003

SMILES: CC(C)(C)C/N=C/CCO

---

atom x y z
H1 -2.837 -3.874 0.290
C2 1.374 1.776 -0.034
H3 -0.147 -2.413 -2.760
H4 3.240 1.741 1.025
C5 -2.708 -0.873 0.559
H6 3.229 -0.324 -2.725
H7 1.016 0.858 3.391
N8 -1.687 -0.192 1.326
H9 -3.216 -0.105 -0.023
C10 -1.394 -3.710 -1.439
C11 0.716 1.368 -1.197
H12 0.856 0.310 -3.052
H13 1.247 0.191 1.925
C14 -1.413 1.115 1.153
H15 -3.436 -1.345 1.218
H16 -1.225 -4.719 -1.770
H17 -0.626 2.243 2.738
C18 2.713 1.416 0.137
H19 -0.321 1.638 -1.341
C20 -0.203 1.630 1.939
H21 -0.020 3.282 0.590
C22 3.380 0.663 -0.824
C23 -0.841 -2.590 -1.960
C24 2.713 0.259 -1.975
H25 -1.052 -0.701 1.921
H26 4.418 0.396 -0.676
O27 -1.278 -1.485 -1.298
N28 0.537 0.534 2.564
C29 -2.128 -1.917 -0.325
O30 -2.067 1.867 0.445
H31 1.365 3.068 1.666
C32 1.382 0.616 -2.158
C33 -2.235 -3.269 -0.364
C34 0.644 2.544 1.036

SMILES: N[C@@H](Cc1ccccc1)C(=O)NCc1ccco1